Chain link cut from zinc sulfide, Zn16S16, computed

Root-mean-square spreads of the atoms along three axes (Å): as cut 5.4 × 4.2 × 0.9, relaxed 3.2 × 2.6 × 1.8

Energy released: 31.6 eV, ±2%

---

Fish cut from magnesium oxide, Mg20O20, heated, 1.5 ps at each temperature

| temperature (K) | bonds left from before heating | pieces | outcome |
| --- | --- | --- | --- |
| 300 | 96% | 1 | bends but holds |
| 700 | 96% | 1 | bends but holds |
| 1100 | 93% | 1 | bends but holds |
| 1600 | 88% | 1 | bends but holds |
| 2200 | 75% | 1 | rearranges |

Relaxed (Å):
O (-8.30, 4.23, 1.10); O (-6.55, 2.24, -1.25); Mg (-7.22, 0.45, -1.14); O (-8.09, 0.77, 0.55); Mg (-7.82, 2.66, 0.17); Mg (-4.86, -1.86, -1.07); O (-5.61, -0.26, -0.32); Mg (-6.65, -0.10, 1.40); Mg (-4.85, 1.64, -0.71); O (-3.41, -2.05, 0.04); Mg (-3.77, -0.37, 1.10); O (-5.21, -0.31, 2.54); O (-3.30, 1.42, 0.25); Mg (-1.57, -1.92, 0.41); O (-1.88, -0.46, 1.87); Mg (-4.35, -0.31, 4.16); O (-2.76, -0.41, 4.99); Mg (-1.49, 1.10, 0.59); O (0.10, -2.54, 1.40); Mg (1.12, -2.37, 3.06); O (-0.58, -0.37, -0.48); Mg (0.20, -0.50, 1.41); O (0.51, -0.62, 3.59); Mg (-1.44, -0.49, 3.73); O (0.22, 1.56, 1.69); Mg (1.32, 1.09, 3.27); Mg (1.90, -2.65, 0.55); O (2.82, -2.46, 2.29); Mg (1.12, -0.68, -1.35); O (1.99, -0.36, 0.58); Mg (3.47, -0.71, 1.90); Mg (1.92, 1.60, 0.79); O (3.09, 1.22, 2.54); O (2.35, -2.23, -1.22); Mg (3.56, -0.75, -0.86); O (4.76, -0.08, 0.53); O (2.56, 0.51, -2.06); O (3.35, 2.69, 0.01); Mg (4.46, 1.66, 1.20); Mg (3.25, 2.13, -1.73)

---

Rocket cut from diamond, C33H40, heated, 1.5 ps at each temperature

| temperature (K) | bonds left from before heating | pieces | outcome |
| --- | --- | --- | --- |
| 300 | 100% | 1 | holds its shape |
| 700 | 100% | 1 | holds its shape |
| 1100 | 100% | 1 | holds its shape |
| 1600 | 100% | 1 | holds its shape |
| 2200 | 100% | 1 | holds its shape |

---

Snake cut from diamond, C30H46, heated, 1.5 ps at each temperature

temperature (K),bonds left from before heating,pieces,outcome
300,100%,1,holds its shape
700,100%,1,holds its shape
1100,100%,1,bends but holds
1600,100%,1,bends but holds
2200,100%,1,holds its shape